Calculated positions (Å) and forces (kcal/mol/Å, ±0.2), distorted molecules. Atoms in the order of the SMILES, hydrogens last

**O=[N+]([O-])[C@@H]1N[C@@H]1B(O)O**

Energy above the relaxed shape: 91.2 kcal/mol

14
positions, forces
O 2.185 -0.203 1.648 100.0 -94.6 79.9
N 1.352 0.286 1.017 -17.6 112.6 52.1
O 0.684 1.212 1.573 -42.8 -14.3 -30.0
C 1.507 0.106 -0.293 -285.2 81.9 -86.1
N 0.520 1.132 -1.175 46.6 -64.5 19.2
C -0.059 -0.258 -1.042 143.0 63.9 -20.8
B -1.230 -0.554 -0.225 -139.9 -9.1 89.5
O -1.926 -1.606 -0.717 -38.9 -20.7 7.1
O -1.950 0.102 0.891 158.3 33.9 -23.1
H 2.310 -0.163 -0.709 138.9 -51.4 -63.5
H 0.204 1.877 -0.516 -5.5 -32.2 -4.7
H 0.156 -0.947 -1.908 -7.5 27.3 19.8
H -2.801 -1.759 -0.250 41.5 9.3 -16.7
H -1.017 0.696 1.277 -90.8 -42.1 -22.7

**O=P(O)(O)O[P@@](=O)(O)OC[C@H]1CO1**

Energy above the relaxed shape: 11.1 kcal/mol

21
positions, forces
O -1.703 -0.818 -2.306 0.9 -10.1 4.4
P -1.846 -1.715 -1.174 33.5 -1.6 26.9
O -1.636 -3.244 -1.455 33.2 62.3 -71.3
O -3.087 -1.676 -0.274 -30.4 3.2 7.5
O -0.658 -1.457 -0.016 -17.1 -5.1 -34.3
P -0.739 -0.250 0.995 -48.6 -5.8 6.1
O -2.074 -0.131 1.625 21.3 2.3 -17.9
O 0.378 -0.576 1.954 74.9 12.1 21.8
O -0.332 1.018 0.175 -7.1 8.2 14.8
C 0.662 1.004 -0.807 -10.8 13.5 -53.2
C 2.000 1.461 -0.340 8.6 -36.0 -8.2
C 2.204 2.192 0.873 -7.0 -3.2 18.5
O 2.449 0.749 0.846 2.4 11.3 6.4
H -1.981 -3.816 -0.852 -33.7 -51.6 60.7
H -3.059 -1.033 0.485 6.7 -4.1 -5.5
H 1.305 -0.198 1.672 -40.1 -12.4 8.0
H 0.672 0.030 -1.350 7.3 15.0 13.7
H 0.310 1.745 -1.550 5.4 -8.7 3.2
H 2.780 1.446 -1.099 -6.1 6.1 -0.7
H 3.086 2.777 1.026 7.7 4.1 -1.2
H 1.339 2.470 1.457 -0.9 0.5 0.4